Reaction thermochemistry (calculated, isolated molecules, 298.15 K, ±4 kJ/mol)

reaction	type	ΔH (kJ/mol)
NCC1CC(c2ccccc2)C(=O)O1 + O[N+](=O)[O-] (nitric acid) -> NCC1CC(c2ccccc2[N+](=O)[O-])C(=O)O1 + O (water)	nitration of the aromatic ring with nitric acid	-117
NCC1CC(c2ccccc2)C(=O)O1 + ClCl (chlorine) -> NCC1CC(c2cccc(Cl)c2)C(=O)O1 + Cl (hydrogen chloride)	chlorination of the aromatic ring	-121
NCC1CC(c2ccccc2)C(=O)O1 + ClCl (chlorine) -> NCC1CC(c2ccccc2Cl)C(=O)O1 + Cl (hydrogen chloride)	chlorination of the aromatic ring	-125
NCC1CC(c2ccccc2)C(=O)O1 + ClCl (chlorine) -> NCC1OC(=O)C(c2ccccc2)C1Cl + Cl (hydrogen chloride)	chlorination of a saturated carbon	-125
NCC1CC(c2ccccc2)C(=O)O1 + ClCl (chlorine) -> NCC1(Cl)CC(c2ccccc2)C(=O)O1 + Cl (hydrogen chloride)	chlorination of a saturated carbon	-140
NCC1CC(c2ccccc2)C(=O)O1 + C (methane) -> CC1CC(c2ccccc2)C(=O)O1 + CN (methylamine)	exchange of groups with methane	22
NCC1CC(c2ccccc2)C(=O)O1 + O[N+](=O)[O-] (nitric acid) -> NCC1CC(c2cccc([N+](=O)[O-])c2)C(=O)O1 + O (water)	nitration of the aromatic ring with nitric acid	-127